## Enthalpies of isomers of C10H17N3O5S (calculated, isolated molecules, 298.15 K, machine-learned potential, ±0.04 eV)

isomer                                              relative enthalpy (eV)
CO[C@@H]1O[C@@H](CCCc2ccn[nH]2)[C@H](S(N)(=O)=O)O1  0.000
CS(=O)(=O)C[C@@]1(O)C[C@H]([C@@H](O)CN)Cc2nnoc21    0.814